Bonds broken and formed (calculated, gas phase, 298.15 K, bond dissociation enthalpies in kcal/mol, machine-learned potential, ±0.6 kcal/mol):

CCCC=Cc1cccc(Cl)c1 + ammonia, N -> CCCC=Cc1cc(N)cc(Cl)c1 + hydrogen, [H][H]
Broken: C-H in CCCC=Cc1cccc(Cl)c1 112.8, N-H in ammonia, N 107.2
Formed: C-N in CCCC=Cc1cc(N)cc(Cl)c1 104.5, H-H in hydrogen, [H][H] 104.1
ΔH = 220.0 - 208.6 = 11.4 kcal/mol

CCCC=Cc1cccc(N(C)C)c1 + bromine, BrBr -> CC(Br)CC=Cc1cccc(N(C)C)c1 + hydrogen bromide, Br
Broken: C-H in CCCC=Cc1cccc(N(C)C)c1 98.9, Br-Br in bromine, BrBr 46.0
Formed: C-Br in CC(Br)CC=Cc1cccc(N(C)C)c1 71.6, H-Br in hydrogen bromide, Br 87.2
ΔH = 144.9 - 158.8 = -13.9 kcal/mol

CCCC=Cc1cccc(S(C)(=O)=O)c1 + hydrogen chloride, Cl -> CS(=O)(=O)c1cccc(C=CCCCCl)c1 + hydrogen, [H][H]
Broken: C-H in CCCC=Cc1cccc(S(C)(=O)=O)c1 101.6, Cl-H in hydrogen chloride, Cl 103.0
Formed: C-Cl in CS(=O)(=O)c1cccc(C=CCCCCl)c1 85.5, H-H in hydrogen, [H][H] 104.1
ΔH = 204.6 - 189.6 = 15.0 kcal/mol